## Computed enthalpies of isomers of C6H11NOS (gas phase, 298.15 K, ±0.8 kJ/mol)

| isomer | enthalpy above the lowest of these (kJ/mol) |
| --- | --- |
| C=C[C@H](OC)S/C=C\N | 0 |
| C=C[C@H](OC)S/C=C/N | 6 |